**Enthalpies of isomers of C12H17N7S (calculated, isolated molecules, 298.15 K, ±0.3 kcal/mol)**

isomer: relative enthalpy (kcal/mol)
CN(C)c1cc(/N=C\[C@H]2CCNc3n[nH]nc32)c(N)s1: 3.6
CN(C)c1cc(/N=C/[C@H]2CCNc3n[nH]nc32)c(N)s1: 0.0